# Computed geometry (gas phase, Å, at the energy minimum)

## CS(=O)(=O)c1c2c(c(S)c3cnccc13)COCC2, C13H13NO3S2

32
CS(=O)(=O)c1c2c(c(S)c3cnccc13)COCC2 C13H13NO3S2
H -1.80 1.05 2.14
H -2.91 2.35 0.39
H -0.40 2.08 2.09
H 0.96 -3.14 0.78
C -0.01 -0.50 0.70
C 0.39 -0.88 -1.69
C -0.56 0.74 0.42
C 2.01 -1.08 2.50
H 2.45 -1.74 1.76
H -2.29 3.47 1.61
H 0.79 -1.39 -3.76
O -0.23 -2.42 2.48
C -1.06 2.62 -1.23
C -2.00 2.74 0.86
C 0.45 -1.35 -0.36
H -0.33 3.12 -1.87
C 0.84 -1.73 -2.73
C 0.95 -2.67 -0.19
O -0.22 -0.10 3.31
S 0.24 -1.07 2.37
C -0.57 1.22 -0.92
H 1.74 -4.40 -1.15
H 2.22 -1.43 3.51
H -2.01 2.56 -1.79
S -0.08 0.98 -3.63
O -1.23 3.43 -0.11
C -0.11 0.43 -1.95
N 1.33 -2.94 -2.56
H 2.37 -0.06 2.38
H -1.09 1.85 -3.54
C 1.37 -3.39 -1.28
C -1.18 1.64 1.48

Rotational constants (GHz): 0.386, 0.339, 0.190

## C[S@@](=O)c1cccnc1CCO, C8H11NO2S

23
C[S@@](=O)c1cccnc1CCO C8H11NO2S
C 1.09 -0.58 -1.05
H 1.66 -1.21 -0.37
C -1.56 0.27 1.55
C -2.63 0.53 0.70
O 0.41 -0.39 3.49
N -1.25 0.07 -1.21
H 2.22 1.19 0.87
S 0.99 -0.45 2.13
C 0.89 -1.31 -2.38
C 1.89 1.10 1.90
H -0.40 -0.10 -3.06
H 1.69 0.31 -1.24
C -0.21 -0.18 -0.40
H 0.22 -2.15 -2.24
H -3.60 0.80 1.08
C -2.42 0.42 -0.67
H 1.22 1.91 2.17
H 1.85 -1.70 -2.71
H -3.22 0.60 -1.37
C -0.34 -0.07 0.99
O 0.43 -0.45 -3.40
H -1.65 0.31 2.63
H 2.74 1.06 2.58

Rotational constants (GHz): 1.216, 0.619, 0.448

## c1cnc2c(n1)CCCCCN2, C9H13N3

25
c1cnc2c(n1)CCCCCN2 C9H13N3
H 0.44 -1.51 -2.44
H -0.38 -2.05 -0.25
H -1.71 1.59 -1.89
H 3.04 0.13 3.05
C 0.14 0.53 -1.81
C 0.72 -0.60 0.88
H -2.01 1.25 1.12
H 0.48 0.95 -2.76
H -1.77 0.01 -2.65
N 1.89 -0.64 1.51
H 0.52 1.20 -1.03
N -1.53 0.46 0.73
C -0.28 0.33 1.29
C 2.09 0.19 2.55
C 0.79 -0.85 -1.65
H -3.09 0.21 -0.55
N -0.07 1.15 2.32
H 1.34 -2.30 -0.16
C -2.03 -0.04 -0.54
H -1.98 -1.12 -0.56
C 1.10 1.07 2.94
H 1.25 1.75 3.78
C -1.38 0.56 -1.79
C 0.58 -1.54 -0.29
H 1.86 -0.72 -1.79

Rotational constants (GHz): 1.692, 0.821, 0.641

## CC(=O)/C=C/CF, C5H7FO

14
CC(=O)/C=C/CF C5H7FO
C -0.11 0.02 0.12
H 0.70 -2.75 1.50
H -0.95 0.24 0.76
C 0.76 -1.69 1.72
H 1.63 -1.08 -0.20
C -1.08 1.74 -1.48
H -2.04 1.23 -1.50
C 0.80 -0.89 0.47
O 0.95 0.57 -1.92
H 1.66 -1.51 2.31
F -0.33 -1.36 2.50
H -1.13 2.49 -0.68
C 0.02 0.76 -1.17
H -0.89 2.22 -2.43

Rotational constants (GHz): 6.492, 1.249, 1.061

## O=[N+]([O-])/C=C/OCBr, C3H4BrNO3

12
O=[N+]([O-])/C=C/OCBr C3H4BrNO3
H -0.05 1.51 -2.62
O -0.28 1.44 -0.64
H 0.80 0.14 -1.82
H 0.22 -1.29 -0.15
H -0.20 1.38 1.38
C -0.11 0.75 0.50
N 0.33 -1.09 1.95
C 0.15 -0.55 0.62
O 0.23 -0.35 2.92
Br -1.58 -0.41 -2.29
O 0.57 -2.29 2.01
C -0.09 0.76 -1.84

Rotational constants (GHz): 3.012, 0.605, 0.529

## C[Si](C)(C)O[C@@]1(CO)CCOC1, C8H18O3Si

30
C[Si](C)(C)O[C@@]1(CO)CCOC1 C8H18O3Si
C 1.70 -1.51 -0.93
H 0.34 1.51 -3.17
O -2.63 1.94 0.13
H 1.87 -1.72 0.12
C 0.78 0.52 -3.00
H 1.74 0.49 -3.51
H -0.54 -1.55 3.14
H -0.87 -2.03 0.19
H 3.03 1.48 -0.93
H 0.67 -2.24 2.04
H 0.05 1.67 1.46
Si 0.96 0.18 -1.18
H -3.14 0.49 1.45
C -1.14 -1.42 1.05
H 1.64 2.46 -0.48
C -0.41 0.73 1.75
H 2.66 -1.57 -1.44
C 2.07 1.46 -0.41
H -3.14 -0.04 -0.24
H 0.13 -0.22 -3.47
H -2.06 2.01 -0.64
H -2.11 -1.76 1.42
H 2.26 1.24 0.64
C -0.07 -1.45 2.16
C -1.20 0.06 0.63
H -1.06 0.90 2.62
O 0.61 -0.20 2.08
H 1.06 -2.30 -1.35
O -0.59 0.28 -0.63
C -2.62 0.58 0.50

Rotational constants (GHz): 1.011, 0.715, 0.556